Calculated forces (eV/Å, ±0.009) and positions (Å), a distorted molecule. Atoms in the order of the SMILES, hydrogens last

# C#CCCC(=O)/N=C/B(O)O

Energy above the relaxed shape: 5.643 eV

atom Fx Fy Fz x y z
C1 9.976 16.888 -3.524 -0.210 -2.579 -1.431
C2 -6.978 -15.547 3.991 0.294 -1.371 -1.888
C3 -0.794 7.461 -1.751 0.887 -0.231 -2.052
C4 7.334 1.447 6.848 -0.409 1.029 -2.077
C5 -2.610 -0.478 -2.075 -1.036 1.014 -0.659
O6 2.250 -0.260 0.155 -2.257 1.194 -0.512
N7 -0.441 -0.159 2.832 -0.156 0.857 0.405
C8 -2.460 -0.030 -7.779 -0.475 0.062 1.445
B9 3.368 -3.150 6.168 0.389 0.061 2.588
O10 -1.133 -7.657 7.650 1.407 0.963 2.755
O11 0.165 3.987 -2.428 0.252 -1.151 3.550
H12 -6.404 -8.107 0.185 -0.779 -3.281 -1.423
H13 1.592 0.918 1.582 1.512 -0.023 -1.260
H14 0.752 -0.100 -0.839 1.323 -0.035 -2.997
H15 -3.533 -0.822 -4.214 -0.922 0.840 -2.875
H16 -1.554 -2.003 -0.395 0.246 2.025 -2.092
H17 0.175 0.779 1.314 -1.185 -0.738 1.095
H18 0.111 7.049 -7.569 1.405 1.525 2.137
H19 0.184 -0.219 -0.152 0.650 -0.883 4.387